**Heats of reaction, calculated (gas phase, 298.15 K, machine-learned potential, ±0.03 eV)**

reaction: type | reaction enthalpy (eV)
- CC#CCN=CB(O)O + chlorine, ClCl -> CC#CC(Cl)N=CB(O)O + hydrogen chloride, Cl: chlorination of a saturated carbon | -1.184
- CC#CCN=CB(O)O + hydrogen, [H][H] -> CC=CCN=CB(O)O: hydrogenation of the C#C bond to C=C | -1.675
- CC#CCN=CB(O)O + hydrogen, [H][H] -> CC#CCNCB(O)O: hydrogenation of the C=N bond | -0.906
- CC#CCN=CB(O)O + chlorine, ClCl -> OB(O)C=NCC#CCCl + hydrogen chloride, Cl: chlorination of a saturated carbon | -1.028
- CC#CCN=CB(O)O + methane, C -> C#CCN=CB(O)O + ethane, CC: exchange of groups with methane | 0.379